**Tautomeric equilibria, computed (gas phase, 298.15 K, ±1.5 kJ/mol)**

tautomer A: tautomer B | ΔH (A to B) (kJ/mol) | ΔG (A to B) (kJ/mol) | B at equilibrium (%)
- C=CCCC(=O)C=CF: C=CCC=C(O)C=CF | 38.2 | 40.7 | <1
- CC(C)(CBr)C(N)=O: CC(C)(CBr)C(=N)O | 47.8 | 49.2 | <1
- ON=Cc1nccnn1: ON=C=C1N=NC=CN1 | 188.8 | 181.1 | <1
- ON=Cc1nccnn1: O=NC=C1N=CC=NN1 | 54.1 | 54.4 | <1
- ON=Cc1nccnn1: O=NC=C1N=NC=CN1 | 107.2 | 105.2 | <1
- CC(C)OC(=O)CBr: CC(C)OC(O)=CBr | 98.6 | 99.0 | <1
- ONc1ccnnn1: ON=c1cc[nH]nn1 | 11.9 | 10.1 | 2
- ONc1ccnnn1: O=NC1=CC=NNN1 | 136.3 | 136.7 | <1
- ONc1ccnnn1: ON=c1ccnn[nH]1 | -10.6 | -10.5 | 99
- ONc1ccnnn1: O=NC1=NNNC=C1 | 145.4 | 144.3 | <1
- FC(F)c1ncn[nH]1: FC(F)c1nc[nH]n1 | 3.0 | 3.3 | 21
- FC(F)c1ncn[nH]1: FC(F)c1nnc[nH]1 | 19.6 | 19.3 | <1
- Nc1ccc([N+](=O)[O-])s1: N=C1CC=C([N+](=O)[O-])S1 | 48.7 | 47.8 | <1
- CSC(C)C=O: CSC(C)=CO | 19.5 | 19.9 | <1
- O=C(CC(F)(F)F)NO: ON=C(O)CC(F)(F)F | 4.1 | 3.9 | 17
- O=C(CC(F)(F)F)NO: O=NC(O)CC(F)(F)F | 100.4 | 99.9 | <1
- O=C(CC(F)(F)F)NO: ONC(O)=CC(F)(F)F | 78.7 | 79.4 | <1
- O=[N+]([O-])COO: [O-][N+](O)=COO | 65.5 | 64.9 | <1
- O=CC1COOC1: OC=C1COOC1 | 35.1 | 34.9 | <1
- OCc1ccc(S)nc1: OCc1ccc(=S)[nH]c1 | 5.9 | 7.9 | 4